**Calculated conformers (isolated molecules, atoms numbered as in the SMILES, hydrogens last, machine-learned potential, ±0.4 kJ/mol)**

**O=C(O)COC(=O)OCCl**

conformer: shape | energy above the lowest (kJ/mol)
- 1: O1-C2-O3-H11 2°; O1-C2-C4-O5 -174°; C2-C4-O5-C6 73°; C4-O5-C6-O7 2°; O5-C6-O8-C9 -176° | 0.0
- 2: O1-C2-O3-H11 3°; O1-C2-C4-O5 -170°; C2-C4-O5-C6 70°; C4-O5-C6-O7 2°; O5-C6-O8-C9 176° | 0.4
- 3: O1-C2-O3-H11 0°; O1-C2-C4-O5 -3°; C2-C4-O5-C6 -72°; C4-O5-C6-O7 -6°; O5-C6-O8-C9 -180° | 4.5
- 4: O1-C2-O3-H11 0°; O1-C2-C4-O5 -1°; C2-C4-O5-C6 -180°; C4-O5-C6-O7 0°; O5-C6-O8-C9 176° | 5.6
- 5: O1-C2-O3-H11 2°; O1-C2-C4-O5 -172°; C2-C4-O5-C6 72°; C4-O5-C6-O7 2°; O5-C6-O8-C9 -180° | 8.4

**O=C(O)COC(=O)OCF**

- 1: O1-C2-O3-H11 0°; O1-C2-C4-O5 2°; C2-C4-O5-C6 73°; C4-O5-C6-O7 6°; O5-C6-O8-C9 -176° | 0.0
- 2: O1-C2-O3-H11 0°; O1-C2-C4-O5 -3°; C2-C4-O5-C6 -74°; C4-O5-C6-O7 -5°; O5-C6-O8-C9 -178° | 2.7
- 3: O1-C2-O3-H11 -2°; O1-C2-C4-O5 171°; C2-C4-O5-C6 -71°; C4-O5-C6-O7 -1°; O5-C6-O8-C9 176° | 4.2
- 4: O1-C2-O3-H11 -2°; O1-C2-C4-O5 170°; C2-C4-O5-C6 -71°; C4-O5-C6-O7 -2°; O5-C6-O8-C9 -176° | 4.7
- 5: O1-C2-O3-H11 0°; O1-C2-C4-O5 -3°; C2-C4-O5-C6 -72°; C4-O5-C6-O7 -6°; O5-C6-O8-C9 -180° | 8.8